## Bond dissociation enthalpy by substituent (computed, isolated molecules, 298.15 K, from a machine-learned potential, ±0.5 kcal/mol)

| substituent | molecule | product | bond dissociation enthalpy (kcal/mol) |
| --- | --- | --- | --- |
| H | CC(=O)C1=CCCC1 | CC(=O)C1=CC[CH]C1 + [H] | 96.8 |
| carbamoyl | CC(=O)C1=CCCC1C(N)=O | CC(=O)C1=CC[CH]C1C(N)=O + [H] | 99.4 |
| bromo | CC(=O)C1=CCCC1Br | CC(=O)C1=CC[CH]C1Br + [H] | 95.4 |
| isopropenyl | C=C(C)C1CCC=C1C(C)=O | C=C(C)C1[CH]CC=C1C(C)=O + [H] | 97.6 |
| phenyl | CC(=O)C1=CCCC1c1ccccc1 | CC(=O)C1=CC[CH]C1c1ccccc1 + [H] | 97.0 |
| 4-chlorophenyl | CC(=O)C1=CCCC1c1ccc(Cl)cc1 | CC(=O)C1=CC[CH]C1c1ccc(Cl)cc1 + [H] | 97.0 |
| acetamido | CC(=O)NC1CCC=C1C(C)=O | CC(=O)NC1[CH]CC=C1C(C)=O + [H] | 98.0 |
| chloro | CC(=O)C1=CCCC1Cl | CC(=O)C1=CC[CH]C1Cl + [H] | 97.3 |

| substituent | molecule | product | bond dissociation enthalpy (kcal/mol) |
| --- | --- | --- | --- |
| formyl | C=CC(C=O)OC(=O)CCCO | C=[C]C(C=O)OC(=O)CCCO + [H] | 110.8 |
| 4-chlorophenyl | C=CC(OC(=O)CCCO)c1ccc(Cl)cc1 | C=[C]C(OC(=O)CCCO)c1ccc(Cl)cc1 + [H] | 110.0 |
| 2-oxopropyl | C=CC(CC(C)=O)OC(=O)CCCO | C=[C]C(CC(C)=O)OC(=O)CCCO + [H] | 109.9 |
| dimethylamino | C=CC(OC(=O)CCCO)N(C)C | C=[C]C(OC(=O)CCCO)N(C)C + [H] | 110.0 |
| cyclopropyl | C=CC(OC(=O)CCCO)C1CC1 | C=[C]C(OC(=O)CCCO)C1CC1 + [H] | 109.7 |
| nitro | C=CC(OC(=O)CCCO)[N+](=O)[O-] | C=[C]C(OC(=O)CCCO)[N+](=O)[O-] + [H] | 112.4 |
| H | C=CCOC(=O)CCCO | C=[C]COC(=O)CCCO + [H] | 109.6 |

| substituent | molecule | product | bond dissociation enthalpy (kcal/mol) |
| --- | --- | --- | --- |
| hydroxy | CC(C)(C)C(Cl)CO | CC(C)(C)[C](Cl)CO + [H] | 96.9 |
| H | CC(Cl)C(C)(C)C | C[C](Cl)C(C)(C)C + [H] | 96.2 |
| chloro | CC(C)(C)C(Cl)CCl | CC(C)(C)[C](Cl)CCl + [H] | 93.2 |
| methyl | CCC(Cl)C(C)(C)C | CC[C](Cl)C(C)(C)C + [H] | 96.4 |
| hydroxymethyl | CC(C)(C)C(Cl)CCO | CC(C)(C)[C](Cl)CCO + [H] | 96.4 |
| 4-pyridyl | CC(C)(C)C(Cl)Cc1ccncc1 | CC(C)(C)[C](Cl)Cc1ccncc1 + [H] | 95.9 |
| methoxycarbonyl | COC(=O)CC(Cl)C(C)(C)C | COC(=O)C[C](Cl)C(C)(C)C + [H] | 96.8 |